Reaction enthalpies from bond strengths, calculated (isolated molecules, 298.15 K, bond dissociation enthalpies in kJ/mol, from a machine-learned potential, ±2 kJ/mol):

Cc1ccc(-c2ccc(C(F)(F)F)cc2)s1 + ammonia (N) → Cc1ccc(-c2ccc(N)cc2)s1 + fluoroform (FC(F)F)
Broken: C-C in Cc1ccc(-c2ccc(C(F)(F)F)cc2)s1 464.7, N-H in ammonia (N) 448.6
Formed: C-N in Cc1ccc(-c2ccc(N)cc2)s1 436.8, C-H in fluoroform (FC(F)F) 446.1
ΔH = 913.3 - 882.9 = 30.4 kJ/mol

Cc1ccc(-c2ccc(C)s2)cc1 + chloromethane (CCl) → Cc1ccc(C)s1 + Cc1ccc(Cl)cc1
Broken: C-C in Cc1ccc(-c2ccc(C)s2)cc1 517.4, C-Cl in chloromethane (CCl) 349.7
Formed: C-C in Cc1ccc(C)s1 452.1, C-Cl in Cc1ccc(Cl)cc1 406.8
ΔH = 867.1 - 858.9 = 8.2 kJ/mol

Cc1ccc(-c2ccccc2)s1 + hydrogen chloride (Cl) → Cc1ccc(-c2ccccc2Cl)s1 + hydrogen ([H][H])
Broken: C-H in Cc1ccc(-c2ccccc2)s1 470.7, Cl-H in hydrogen chloride (Cl) 431.1
Formed: C-Cl in Cc1ccc(-c2ccccc2Cl)s1 395.8, H-H in hydrogen ([H][H]) 435.4
ΔH = 901.8 - 831.2 = 70.6 kJ/mol

Cc1ccc(Br)s1 + hydrogen fluoride (F) → Fc1ccc(Br)s1 + methane (C)
Broken: C-C in Cc1ccc(Br)s1 453.5, F-H in hydrogen fluoride (F) 570.3
Formed: C-F in Fc1ccc(Br)s1 516.4, C-H in methane (C) 438.0
ΔH = 1023.8 - 954.4 = 69.4 kJ/mol

Cc1ccc(C#N)s1 + water (O) → methanol (CO) + 2-cyanothiophene (N#Cc1cccs1)
Broken: C-C in Cc1ccc(C#N)s1 456.9, O-H in water (O) 496.4
Formed: C-O in methanol (CO) 384.1, C-H in 2-cyanothiophene (N#Cc1cccs1) 494.1
ΔH = 953.3 - 878.2 = 75.1 kJ/mol

Cc1ccc(C(F)(F)F)s1 + chlorine (ClCl) → hydrogen chloride (Cl) + Cc1sc(C(F)(F)F)cc1Cl
Broken: H-C in Cc1ccc(C(F)(F)F)s1 485.5, Cl-Cl in chlorine (ClCl) 242.0
Formed: H-Cl in hydrogen chloride (Cl) 431.1, C-Cl in Cc1sc(C(F)(F)F)cc1Cl 412.2
ΔH = 727.5 - 843.3 = -115.8 kJ/mol

Cc1ccc(Cl)s1 + hydrogen bromide (Br) → Clc1ccc(Br)s1 + methane (C)
Broken: C-C in Cc1ccc(Cl)s1 453.8, Br-H in hydrogen bromide (Br) 364.7
Formed: C-Br in Clc1ccc(Br)s1 348.5, C-H in methane (C) 438.0
ΔH = 818.5 - 786.5 = 32.0 kJ/mol